Vibrations of O=C(CC1CCC1)C[C@@H](O)CCO, C10H18O3 (calculated, gas phase, harmonic)

Vibrational wavenumbers, cm⁻¹: 22, 35, 54, 79, 101, 113, 166, 178, 233, 257, 271, 334, 344, 395, 416, 468, 483, 522, 543, 641, 701, 731, 766, 782, 808, 830, 874, 909, 915, 918, 938, 958, 970, 987, 1035, 1039, 1073, 1094, 1112, 1126, 1137, 1160, 1204, 1208, 1224, 1231, 1258, 1260, 1262, 1276, 1279, 1299, 1312, 1343, 1348, 1393, 1398, 1412, 1421, 1444, 1451, 1456, 1471, 1480, 1484, 1492, 1519, 1522, 1752, 2981, 3010, 3024, 3030, 3046, 3047, 3049, 3051, 3071, 3078, 3082, 3086, 3092, 3114, 3126, 3137, 3702, 3757
Zero-point energy: 719 kJ/mol
Entropy at 298.15 K (vibrations below 60 cm^-1 counted as 60): 494.6 J/(mol K)
Rotational constants (GHz): 2.199, 0.287, 0.282